**Bond lengths and angles (calculated, gas phase, atoms numbered as in the SMILES, hydrogens last)**

**C=CN(O)c1nnns1**

bond   length (Å)
C1=C2  1.330
C2-N3  1.404
N3-O4  1.395
N3-C5  1.366
C5:N6  1.313
N6:N7  1.354
N7:N8  1.273
N8:S9  1.695
S9:C5  1.704

angle     value (degrees)
C1-C2-N3  124.2
C2-N3-O4  116.4
C2-N3-C5  121.2
O4-N3-C5  112.7
N3-C5-N6  123.2
N3-C5-S9  124.1
N6-C5-S9  112.7
C5-N6-N7  110.3
N6-N7-N8  116.8
N7-N8-S9  111.1
N8-S9-C5  89.1

**C=CN(OC(=O)OC)[C@@]1(N(C)C(=O)c2ccc[nH]2)CC[C@H]1SC**

bond     length (Å)
C1=C2    1.333
C2-N3    1.400
N3-O4    1.412
O4-C5    1.366
C5=O6    1.192
C5-O7    1.327
O7-C8    1.433
N3-C9    1.458
C9-N10   1.463
N10-C11  1.468
N10-C12  1.372
C12=O13  1.230
C12-C14  1.473
C14:C15  1.385
C15:C16  1.413
C16:C17  1.380
C17:N18  1.357
C9-C19   1.560
C19-C20  1.546
C20-C21  1.541
C21-S22  1.800
S22-C23  1.802
C21-C9   1.548
N18:C14  1.368

angle       value (degrees)
C1-C2-N3    126.2
C2-N3-O4    111.2
C2-N3-C9    116.6
O4-N3-C9    113.8
N3-O4-C5    110.8
O4-C5-O6    127.1
O4-C5-O7    105.3
O6-C5-O7    127.6
C5-O7-C8    113.3
N3-C9-N10   111.5
N3-C9-C19   103.8
N3-C9-C21   112.8
N10-C9-C19  120.7
N10-C9-C21  118.5